# Bond lengths and angles of NC(=O)[SiH2]OCc1ccc(Cl)cc1 (computed, isolated molecules, atoms numbered as in the SMILES, hydrogens last)

| bond | length (Å) |
| --- | --- |
| N1-C2 | 1.353 |
| C2=O3 | 1.227 |
| C2-Si4 | 1.901 |
| Si4-O5 | 1.644 |
| O5-C6 | 1.424 |
| C6-C7 | 1.502 |
| C7:C8 | 1.396 |
| C8:C9 | 1.388 |
| C9:C10 | 1.391 |
| C10-Cl11 | 1.729 |
| C10:C12 | 1.387 |
| C12:C13 | 1.391 |
| C13:C7 | 1.392 |

| angle | value (degrees) |
| --- | --- |
| N1-C2-O3 | 122.9 |
| N1-C2-Si4 | 123.3 |
| O3-C2-Si4 | 113.7 |
| C2-Si4-O5 | 116.1 |
| Si4-O5-C6 | 123.1 |
| O5-C6-C7 | 111.1 |
| C6-C7-C8 | 119.9 |
| C6-C7-C13 | 121.0 |
| C8-C7-C13 | 119.0 |
| C7-C8-C9 | 120.9 |
| C8-C9-C10 | 119.0 |
| C9-C10-Cl11 | 119.3 |
| C9-C10-C12 | 121.2 |
| Cl11-C10-C12 | 119.5 |